**Bond lengths and angles (computed, gas phase, atoms numbered as in the SMILES, hydrogens last)**

CC(=O)N[C@@H]1N[C@H]1OC(C)=O:

bond: length (Å)
C1-C2: 1.508
C2=O3: 1.217
C2-N4: 1.363
N4-C5: 1.419
C5-N6: 1.464
N6-C7: 1.447
C7-O8: 1.406
O8-C9: 1.361
C9-C10: 1.497
C9=O11: 1.199
C7-C5: 1.473

angle: value (degrees)
C1-C2-O3: 122.5
C1-C2-N4: 115.6
O3-C2-N4: 122.0
C2-N4-C5: 121.4
N4-C5-N6: 114.1
N4-C5-C7: 122.4
N6-C5-C7: 59.0
C5-N6-C7: 60.8
N6-C7-O8: 114.4
N6-C7-C5: 60.2
O8-C7-C5: 116.8
C7-O8-C9: 114.9
O8-C9-C10: 110.6
O8-C9-O11: 123.0

CN(C)C1=CC(=O)C=CC1=O:

bond: length (Å)
C1-N2: 1.447
N2-C3: 1.459
N2-C4: 1.370
C4=C5: 1.363
C5-C6: 1.456
C6=O7: 1.224
C6-C8: 1.480
C8=C9: 1.336
C9-C10: 1.477
C10=O11: 1.217
C10-C4: 1.507

angle: value (degrees)
C1-N2-C3: 112.5
C1-N2-C4: 116.8
C3-N2-C4: 120.8
N2-C4-C5: 123.5
N2-C4-C10: 118.0
C5-C4-C10: 118.1
C4-C5-C6: 123.0
C5-C6-O7: 121.8
C5-C6-C8: 118.1
O7-C6-C8: 120.0
C6-C8-C9: 120.5
C8-C9-C10: 121.9
C9-C10-O11: 119.5
C9-C10-C4: 118.0

FC(F)(F)C/C=C/c1cccc(C(F)(F)F)c1:

bond: length (Å)
F1-C2: 1.338
C2-F3: 1.336
C2-F4: 1.340
C2-C5: 1.508
C5-C6: 1.495
C6=C7: 1.336
C7-C8: 1.468
C8:C9: 1.399
C9:C10: 1.387
C10:C11: 1.391
C11:C12: 1.389
C12-C13: 1.500
C13-F14: 1.337
C13-F15: 1.337
C13-F16: 1.341
C12:C17: 1.389
C17:C8: 1.395

angle: value (degrees)
F1-C2-F3: 107.3
F1-C2-F4: 107.2
F1-C2-C5: 111.0
F3-C2-F4: 107.2
F3-C2-C5: 112.2
F4-C2-C5: 111.6
C2-C5-C6: 112.4
C5-C6-C7: 122.7
C6-C7-C8: 126.1
C7-C8-C9: 122.9
C7-C8-C17: 118.6
C9-C8-C17: 118.4
C8-C9-C10: 120.8
C9-C10-C11: 120.5

CC(=O)Nc1cc(CCOC(F)(F)F)ncc1C#N:

bond: length (Å)
C1-C2: 1.506
C2=O3: 1.210
C2-N4: 1.385
N4-C5: 1.385
C5:C6: 1.394
C6:C7: 1.390
C7-C8: 1.503
C8-C9: 1.512
C9-O10: 1.441
O10-C11: 1.336
C11-F12: 1.339
C11-F13: 1.321
C11-F14: 1.338
C7:N15: 1.341
N15:C16: 1.326
C16:C17: 1.393
C17-C18: 1.428
C18#N19: 1.160
C17:C5: 1.407

angle: value (degrees)
C1-C2-O3: 123.4
C1-C2-N4: 113.3
O3-C2-N4: 123.2
C2-N4-C5: 127.8
N4-C5-C6: 124.6
N4-C5-C17: 118.2
C6-C5-C17: 117.1
C5-C6-C7: 118.8
C6-C7-C8: 120.5
C6-C7-N15: 124.1
C8-C7-N15: 115.3
C7-C8-C9: 111.4
C8-C9-O10: 106.5
C9-O10-C11: 115.2

CP(C)NC(=O)[C@@]1(Cl)C[C@@H]2C[C@@H]2[C@@H]([N+](=O)[O-])C1:

bond: length (Å)
C1-P2: 1.828
P2-C3: 1.827
P2-N4: 1.742
N4-C5: 1.354
C5=O6: 1.218
C5-C7: 1.547
C7-Cl8: 1.813
C7-C9: 1.532
C9-C10: 1.511
C10-C11: 1.502
C11-C12: 1.505
C12-C13: 1.512
C13-N14: 1.507
N14=O15: 1.220
N14-O16: 1.221
C13-C17: 1.524
C17-C7: 1.525
C12-C10: 1.506

angle: value (degrees)
C1-P2-C3: 100.0
C1-P2-N4: 101.4
C3-P2-N4: 101.4
P2-N4-C5: 127.9
N4-C5-O6: 124.3
N4-C5-C7: 118.8
O6-C5-C7: 116.9
C5-C7-Cl8: 111.4
C5-C7-C9: 108.0
C5-C7-C17: 107.5
Cl8-C7-C9: 110.1
Cl8-C7-C17: 108.6
C9-C7-C17: 111.3
C7-C9-C10: 115.7

N#Cc1cccc2ccc(C(N)=O)cc12:

bond: length (Å)
N1#C2: 1.159
C2-C3: 1.434
C3:C4: 1.377
C4:C5: 1.408
C5:C6: 1.372
C6:C7: 1.416
C7:C8: 1.418
C8:C9: 1.368
C9:C10: 1.415
C10-C11: 1.498
C11-N12: 1.361
C11=O13: 1.217
C10:C14: 1.374
C14:C15: 1.415
C15:C3: 1.425
C15:C7: 1.417

angle: value (degrees)
N1-C2-C3: 178.3
C2-C3-C4: 119.9
C2-C3-C15: 119.0
C4-C3-C15: 121.1
C3-C4-C5: 120.0
C4-C5-C6: 120.3
C5-C6-C7: 121.0
C6-C7-C8: 121.8
C6-C7-C15: 119.4
C8-C7-C15: 118.8
C7-C8-C9: 120.8
C8-C9-C10: 120.3
C9-C10-C11: 117.0
C9-C10-C14: 120.1